Computed geometry (gas phase, Å, at the energy minimum)

C1CNCSC[C@@H](Oc2nnsn2)C1, C7H12N4OS2

26
C7H12N4OS2
C 0.412 -1.695 -0.089
C 0.464 -1.928 -1.599
N 0.446 -0.698 -2.378
C 1.691 0.011 -2.504
S 2.164 0.925 -0.999
C 0.554 1.538 -0.457
C -0.045 0.718 0.676
O -1.128 1.554 1.170
C -1.478 1.396 2.432
N -2.540 2.155 2.877
N -2.770 1.926 4.123
S -1.692 0.799 4.691
N -0.895 0.591 3.292
C -0.625 -0.645 0.327
H 1.396 -1.415 0.284
H 0.167 -2.652 0.374
H -0.427 -2.487 -1.887
H 1.334 -2.554 -1.839
H 0.061 -0.864 -3.295
H 2.556 -0.634 -2.702
H 1.594 0.723 -3.322
H 0.709 2.553 -0.096
H -0.121 1.569 -1.310
H 0.691 0.614 1.475
H -1.150 -0.992 1.217
H -1.367 -0.509 -0.462

Rotational constants (GHz): 1.396, 0.254, 0.239

C1CNO[C@@H]2OCCC[C@H]2C1, C8H15NO2

26
C8H15NO2
C 1.373 -1.646 -1.294
C 0.279 -1.545 -2.346
N -0.441 -0.278 -2.233
O -1.446 -0.477 -1.222
C -1.097 0.140 -0.024
O -1.519 1.485 -0.037
C -1.460 2.025 1.275
C -0.048 1.991 1.837
C 0.527 0.580 1.754
C 0.378 0.046 0.330
C 0.916 -1.372 0.140
H 2.158 -0.928 -1.543
H 1.819 -2.641 -1.352
H -0.419 -2.385 -2.264
H 0.727 -1.569 -3.342
H -1.010 -0.141 -3.060
H -1.690 -0.404 0.726
H -2.134 1.456 1.929
H -1.837 3.043 1.200
H -0.062 2.349 2.868
H 0.578 2.673 1.258
H -0.003 -0.081 2.448
H 1.578 0.573 2.047
H 0.906 0.722 -0.345
H 0.157 -2.100 0.444
H 1.771 -1.517 0.804

Rotational constants (GHz): 2.087, 0.895, 0.689

C1CNS[C@@H]2C[C@H](CN[C@@]34CCCNCO[C@@H]3NCNC4)C[C@@H]2C1, C17H33N5OS

57
C17H33N5OS
C 2.360 -4.171 -3.967
C 1.395 -4.136 -5.150
N -0.006 -3.863 -4.860
S -0.414 -2.411 -4.116
C 0.139 -2.566 -2.397
C -0.488 -1.380 -1.630
C 0.629 -0.819 -0.748
C 0.434 0.642 -0.372
N -0.802 0.887 0.367
C -0.705 1.082 1.809
C 0.326 2.144 2.258
C 0.491 3.404 1.398
C -0.223 4.655 1.906
N -1.655 4.764 1.703
C -2.513 3.843 2.360
O -2.678 2.570 1.705
C -2.138 1.394 2.271
N -2.209 1.412 3.722
C -1.840 0.102 4.273
N -0.498 -0.277 3.916
C -0.341 -0.264 2.468
C 1.873 -1.068 -1.593
C 1.668 -2.479 -2.144
C 2.591 -2.807 -3.308
H 2.012 -4.898 -3.226
H 3.311 -4.551 -4.347
H 1.733 -3.374 -5.856
H 1.422 -5.095 -5.673
H -0.482 -4.649 -4.441
H -0.252 -3.518 -2.036
H -0.795 -0.604 -2.341
H -1.377 -1.664 -1.073
H 0.698 -1.423 0.161
H 0.399 1.219 -1.301
H 1.316 0.995 0.176
H -1.307 1.669 -0.024
H 1.295 1.642 2.310
H 0.089 2.436 3.284
H 0.191 3.214 0.365
H 1.556 3.645 1.361
H -0.037 4.760 2.979
H 0.225 5.528 1.429
H -1.900 4.870 0.729
H -2.159 3.694 3.378
H -3.517 4.261 2.375
H -2.761 0.595 1.845
H -3.168 1.620 3.983
H -2.505 -0.688 3.899
H -1.934 0.148 5.356
H 0.159 0.363 4.345
H 0.686 -0.535 2.221
H -0.997 -1.032 2.051
H 1.893 -0.355 -2.425
H 2.808 -0.961 -1.041
H 1.885 -3.187 -1.336
H 2.501 -2.024 -4.066
H 3.615 -2.758 -2.932

Rotational constants (GHz): 0.483, 0.087, 0.085

C1CNS[C@@H]2CCCS[C@H]2C1, C8H15NS2

26
C8H15NS2
C -0.206 2.624 -0.265
C 1.313 2.633 -0.366
N 1.834 1.292 -0.654
S 2.049 0.325 0.733
C 0.519 -0.659 0.717
C 0.706 -2.000 0.013
C -0.500 -2.923 0.171
C -1.774 -2.311 -0.387
S -2.204 -0.757 0.427
C -0.647 0.135 0.128
C -0.803 1.565 0.666
H -0.626 2.474 -1.262
H -0.527 3.613 0.070
H 1.746 3.026 0.559
H 1.613 3.290 -1.184
H 2.696 1.313 -1.178
H 0.318 -0.825 1.780
H 1.596 -2.488 0.411
H 0.896 -1.808 -1.047
H -0.647 -3.150 1.229
H -0.302 -3.867 -0.342
H -1.675 -2.128 -1.459
H -2.628 -2.970 -0.237
H -0.512 0.177 -0.954
H -1.868 1.784 0.768
H -0.368 1.634 1.664

Rotational constants (GHz): 1.387, 0.670, 0.501

C1CNc2n[nH]nc2C1, C5H8N4

17
C5H8N4
C 1.538 -0.486 0.486
C 1.291 -0.494 -1.021
N 0.428 0.628 -1.390
C -0.709 0.696 -0.603
N -1.821 1.363 -0.885
N -2.560 1.152 0.209
N -2.019 0.411 1.160
C -0.824 0.098 0.662
C 0.247 -0.735 1.276
H 1.952 0.487 0.757
H 2.281 -1.243 0.731
H 0.848 -1.457 -1.307
H 2.233 -0.384 -1.555
H 0.235 0.699 -2.377
H -3.478 1.542 0.301
H 0.382 -0.486 2.328
H -0.024 -1.791 1.228

Rotational constants (GHz): 3.496, 1.611, 1.147

C1CNc2nonc2C1, C5H7N3O

16
C5H7N3O
C -0.996 -0.427 -0.992
C -0.915 -1.174 0.336
N -0.592 -0.238 1.411
C 0.479 0.578 1.143
N 1.186 1.263 1.995
O 2.087 1.971 1.209
N 1.912 1.693 -0.120
C 0.935 0.839 -0.181
C 0.357 0.178 -1.386
H -1.338 -1.110 -1.768
H -1.740 0.365 -0.894
H -0.171 -1.976 0.261
H -1.876 -1.627 0.567
H -0.612 -0.613 2.345
H 0.251 0.887 -2.204
H 1.034 -0.609 -1.722

Rotational constants (GHz): 3.496, 1.598, 1.140